# Bonds broken and formed, calculated (isolated molecules, 298.15 K, bond dissociation enthalpies in kJ/mol, from a machine-learned potential, ±2 kJ/mol)

COC(N)C(=O)OCBr + OO → COC(N)C(=O)O + OOCBr; broken C-O in COC(N)C(=O)OCBr 400, O-O in OO 210; formed C-O in COC(N)C(=O)O 452, O-O in OOCBr 184; ΔH 610 - 636 = -26 kJ/mol